## Calculated isomers (gas phase, 298.15 K)

### C5H3FN2 (±0.4 kcal/mol)

isomer,relative enthalpy (kcal/mol)
N#Cc1ccc(F)[nH]1,0.0
C#Cc1c[nH]c(F)n1,27.8
C#Cc1nc(F)c[nH]1,28.7
C#Cc1cc(F)n[nH]1,39.1
C#Cc1cc(F)[nH]n1,43.3
C#Cc1[nH]ncc1F,44.9

### C6H9Br (±0.17 kcal/mol)

isomer,relative enthalpy (kcal/mol)
Br[C@H]1[C@@H]2CCC[C@H]12,0.0
Br[C@@H]1[C@@H]2CCC[C@H]12,1.0